## Tautomeric equilibria, computed (isolated molecules, 298.15 K, from a machine-learned potential, ±0.5 kcal/mol)

tautomer A	tautomer B	ΔH (A to B) (kcal/mol)	ΔG (A to B) (kcal/mol)
C=C(O)c1ccnc(C#N)c1	CC(=O)c1ccnc(C#N)c1	-10.2	-10.6
C=C(O)c1ccnc(C(=O)O)c1	CC(=O)c1ccnc(C(=O)O)c1	-10.3	-10.7
C=C(O)c1ccnc(C(C)(C)C)c1	CC(=O)c1ccnc(C(C)(C)C)c1	-11.2	-11.6
C=C(O)c1ccnc(C(F)(F)F)c1	CC(=O)c1ccnc(C(F)(F)F)c1	-9.6	-10.1
C=C(O)c1ccnc(C(N)=O)c1	CC(=O)c1ccnc(C(N)=O)c1	-10.8	-11.2
C=C(O)c1ccnc(C(=N)O)c1	CC(=O)c1ccnc(C(N)=O)c1	-24.5	-25.2
CC(=O)c1ccnc(C(=N)O)c1	CC(=O)c1ccnc(C(N)=O)c1	-11.7	-12.3
C=C(O)c1ccnc(C2CC2)c1	CC(=O)c1ccnc(C2CC2)c1	-13.0	-13.3
C=C(O)c1ccnc(CN)c1	CC(=O)c1ccnc(CN)c1	-11.2	-11.6
CC(=O)C1=CC(=Cc2ccccc2)NC=C1	CC(=O)c1ccnc(Cc2ccccc2)c1	-15.8	-15.6
C=C(O)C1=CC(=Cc2ccccc2)NC=C1	CC(=O)c1ccnc(Cc2ccccc2)c1	-27.5	-27.8
C=C(O)c1ccnc(Cc2ccccc2)c1	CC(=O)c1ccnc(Cc2ccccc2)c1	-11.6	-12.0
C=C(O)c1ccnc(N(C)C)c1	CC(=O)c1ccnc(N(C)C)c1	-11.5	-11.9
C=C(O)c1ccnc(N)c1	CC(=O)c1ccnc(N)c1	-11.8	-12.1
CC(=O)c1cc[nH]c(=N)c1	CC(=O)c1ccnc(N)c1	-13.3	-13.2
C=C(O)c1cc[nH]c(=N)c1	CC(=O)c1ccnc(N)c1	-24.3	-24.7
C=C(O)c1ccnc(S(C)(=O)=O)c1	CC(=O)c1ccnc(S(C)(=O)=O)c1	-10.3	-10.7
CC(=O)c1cc[nH]c(=S)c1	CC(=O)c1ccnc(S)c1	-0.8	-1.1
C=C(O)c1cc[nH]c(=S)c1	CC(=O)c1ccnc(S)c1	-12.4	-13.2
C=C(O)c1ccnc(S)c1	CC(=O)c1ccnc(S)c1	-10.8	-11.2